# Vibrations of CCC/C(O)=C\C(F)(F)F, C6H9F3O, calculated (gas phase, harmonic)

Frequencies (harmonic, cm-1): 36, 55, 81, 138, 174, 192, 250, 296, 354, 406, 426, 456, 488, 559, 587, 636, 709, 755, 782, 859, 889, 910, 948, 1067, 1110, 1126, 1152, 1157, 1225, 1257, 1280, 1310, 1328, 1357, 1391, 1420, 1456, 1497, 1504, 1508, 1518, 1730, 3036, 3046, 3056, 3088, 3113, 3120, 3134, 3199, 3818
Zero-point energy: 92.9 kcal/mol
Entropy at 298.15 K (vibrations below 60 cm^-1 counted as 60): 427.9 J/(mol K)
Rotational constants (GHz): 1.918, 0.806, 0.654